Tautomers (calculated, gas phase, 298.15 K, machine-learned potential, ±3 kJ/mol)

tautomer A	tautomer B	ΔH (A to B) (kJ/mol)	ΔG (A to B) (kJ/mol)	B at equilibrium (%)
CC(C)C1CC(CC=c2nccc3c2=CNN=C3)C1C	CC(C)C1CC(CCc2nccc3cnncc23)C1C	-91.6	-90.0	>99
CC(C)C1CC(CC=C2NC=Cc3cnncc32)C1C	CC(C)C1CC(CCc2nccc3cnncc23)C1C	-64.1	-62.4	>99
CC(C)C1CCCC(=C(O)O)NC1	CC(C)C1CCCC(C(=O)O)NC1	-90.1	-88.0	>99
CC(C)C1CCCCC1C(C)c1c[nH]nn1	CC(C)C1CCCCC1C(C)c1cn[nH]n1	-13.1	-13.0	>99
CC(C)C1CCCCC1C(C)c1cnn[nH]1	CC(C)C1CCCCC1C(C)c1cn[nH]n1	-28.8	-29.5	>99